Computed conformers (isolated molecules, atoms numbered as in the SMILES, hydrogens last, machine-learned potential, ±0.4 kJ/mol)

CN(C)[C@H]1CC[C@H](C#N)C[C@@H]1C(N)=O:

{"conformer": "1", "shape": "C1-N2-C4-C5 -60°; C10-C11-C12-N13 -133°; C11-C12-N13-H30 -18°; N2 on C4 equatorial; C8 on C7 equatorial; C12 on C11 equatorial; hydrogen bond N13-H···N2 1.94 Å", "energy_above_the_lowest_kj_per_mol": 0.00}
{"conformer": "2", "shape": "C1-N2-C4-C5 153°; C10-C11-C12-N13 114°; C11-C12-N13-H30 -4°; N2 on C4 equatorial; C8 on C7 equatorial; C12 on C11 equatorial", "energy_above_the_lowest_kj_per_mol": 11.65}

CN(C)[C@H]1CC[C@@H](C#N)C[C@@H]1C(N)=O:

{"conformer": "1", "shape": "C1-N2-C4-C5 -52°; C10-C11-C12-N13 -165°; C11-C12-N13-H30 177°; N2 on C4 equatorial; C8 on C7 axial; C12 on C11 equatorial; hydrogen bond N13-H···N2 1.92 Å", "energy_above_the_lowest_kj_per_mol": 0.00}
{"conformer": "2", "shape": "C1-N2-C4-C5 77°; C10-C11-C12-N13 177°; C11-C12-N13-H30 13°; hydrogen bond N13-H···N2 2.13 Å", "energy_above_the_lowest_kj_per_mol": 15.85}
{"conformer": "3", "shape": "C1-N2-C4-C5 174°; C10-C11-C12-N13 37°; C11-C12-N13-H30 170°; N2 on C4 axial; C8 on C7 equatorial; C12 on C11 axial", "energy_above_the_lowest_kj_per_mol": 17.64}

CN(C)[C@H]1CC[C@H](C(=O)O)[C@H](CO)C1:

{"conformer": "1", "shape": "C1-N2-C4-C5 177°; C6-C7-C8-O9 -35°; C7-C8-O10-H27 177°; C7-C11-C12-O13 75°; C11-C12-O13-H31 -85°; N2 on C4 equatorial; C8 on C7 equatorial; C12 on C11 axial; hydrogen bond O13-H···O9 2.11 Å", "energy_above_the_lowest_kj_per_mol": 0.00}
{"conformer": "2", "shape": "C1-N2-C4-C5 -55°; C6-C7-C8-O9 -33°; C7-C8-O10-H27 177°; C7-C11-C12-O13 74°; C11-C12-O13-H31 -86°; N2 on C4 equatorial; C8 on C7 equatorial; C12 on C11 axial; hydrogen bond O13-H···O9 2.14 Å", "energy_above_the_lowest_kj_per_mol": 0.47}
{"conformer": "3", "shape": "C1-N2-C4-C5 61°; C6-C7-C8-O9 -42°; C7-C8-O10-H27 179°; C7-C11-C12-O13 169°; C11-C12-O13-H31 178°; N2 on C4 axial; C8 on C7 axial; C12 on C11 equatorial", "energy_above_the_lowest_kj_per_mol": 1.36}
{"conformer": "4", "shape": "C1-N2-C4-C5 -53°; C6-C7-C8-O9 -172°; C7-C8-O10-H27 179°; C7-C11-C12-O13 51°; C11-C12-O13-H31 50°; N2 on C4 equatorial; C8 on C7 equatorial; C12 on C11 axial", "energy_above_the_lowest_kj_per_mol": 4.17}
{"conformer": "5", "shape": "C1-N2-C4-C5 -55°; C6-C7-C8-O9 -15°; C7-C8-O10-H27 179°; C7-C11-C12-O13 177°; C11-C12-O13-H31 -178°; N2 on C4 equatorial; C8 on C7 equatorial; C12 on C11 axial", "energy_above_the_lowest_kj_per_mol": 6.13}

CN(C)[C@H]1CC[C@H](C(=O)O)[C@@H](CO)C1:

{"conformer": "1", "shape": "C1-N2-C4-C5 71°; C6-C7-C8-O9 148°; C7-C8-O10-H27 -177°; C7-C11-C12-O13 50°; C11-C12-O13-H31 -81°; N2 on C4 equatorial; C8 on C7 equatorial; C12 on C11 equatorial; hydrogen bond O13-H···O9 2.20 Å", "energy_above_the_lowest_kj_per_mol": 0.00}
{"conformer": "2", "shape": "C1-N2-C4-C5 162°; C6-C7-C8-O9 -84°; C7-C8-O10-H27 -177°; C7-C11-C12-O13 -50°; C11-C12-O13-H31 -51°; N2 on C4 equatorial; C8 on C7 equatorial; C12 on C11 equatorial", "energy_above_the_lowest_kj_per_mol": 0.75}
{"conformer": "3", "shape": "C1-N2-C4-C5 57°; C6-C7-C8-O9 -83°; C7-C8-O10-H27 -177°; C7-C11-C12-O13 -51°; C11-C12-O13-H31 -50°; N2 on C4 equatorial; C8 on C7 equatorial; C12 on C11 equatorial", "energy_above_the_lowest_kj_per_mol": 0.93}
{"conformer": "4", "shape": "C1-N2-C4-C5 -179°; C6-C7-C8-O9 -95°; C7-C8-O10-H27 -177°; C7-C11-C12-O13 58°; C11-C12-O13-H31 -178°; N2 on C4 equatorial; C8 on C7 equatorial; C12 on C11 equatorial", "energy_above_the_lowest_kj_per_mol": 4.39}
{"conformer": "5", "shape": "C1-N2-C4-C5 -72°; C6-C7-C8-O9 -110°; C7-C8-O10-H27 -178°; C7-C11-C12-O13 -99°; C11-C12-O13-H31 52°; N2 on C4 equatorial; C8 on C7 equatorial; C12 on C11 equatorial; hydrogen bond O13-H···O9 1.94 Å", "energy_above_the_lowest_kj_per_mol": 4.56}

CN(C)[C@H]1CC[C@@H](C(=O)O)[C@@H](CO)C1:

{"conformer": "1", "shape": "C1-N2-C4-C5 178°; C6-C7-C8-O9 -163°; C7-C8-O10-H27 -179°; C7-C11-C12-O13 -49°; C11-C12-O13-H31 80°; N2 on C4 equatorial; C8 on C7 axial; C12 on C11 equatorial; hydrogen bond O13-H···O9 2.09 Å", "energy_above_the_lowest_kj_per_mol": 0.00}
{"conformer": "2", "shape": "C1-N2-C4-C5 -179°; C6-C7-C8-O9 110°; C7-C8-O10-H27 179°; C7-C11-C12-O13 -53°; C11-C12-O13-H31 174°; N2 on C4 equatorial; C8 on C7 axial; C12 on C11 equatorial", "energy_above_the_lowest_kj_per_mol": 3.83}
{"conformer": "3", "shape": "C1-N2-C4-C5 -71°; C6-C7-C8-O9 99°; C7-C8-O10-H27 178°; C7-C11-C12-O13 -53°; C11-C12-O13-H31 -69°; N2 on C4 equatorial; C8 on C7 axial; C12 on C11 equatorial", "energy_above_the_lowest_kj_per_mol": 4.39}
{"conformer": "4", "shape": "C1-N2-C4-C5 162°; C6-C7-C8-O9 20°; C7-C8-O10-H27 -5°; C7-C11-C12-O13 -46°; C11-C12-O13-H31 -170°; N2 on C4 equatorial; C8 on C7 axial; C12 on C11 equatorial; hydrogen bond O10-H···O13 1.89 Å", "energy_above_the_lowest_kj_per_mol": 4.56}
{"conformer": "5", "shape": "C1-N2-C4-C5 -73°; C6-C7-C8-O9 66°; C7-C8-O10-H27 180°; C7-C11-C12-O13 58°; C11-C12-O13-H31 54°; N2 on C4 equatorial; C8 on C7 axial; C12 on C11 equatorial", "energy_above_the_lowest_kj_per_mol": 5.67}

CN(C)[C@H]1CC[C@H](N(C)C)[C@H](N)C1:

{"conformer": "1", "shape": "C1-N2-C4-C5 -52°; C6-C7-N8-C9 50°; C7-C11-N12-H33 48°; N2 on C4 equatorial; N8 on C7 equatorial; N12 on C11 axial", "energy_above_the_lowest_kj_per_mol": 0.00}
{"conformer": "2", "shape": "C1-N2-C4-C5 59°; C6-C7-N8-C9 173°; C7-C11-N12-H33 39°; N2 on C4 equatorial; N8 on C7 equatorial; N12 on C11 axial", "energy_above_the_lowest_kj_per_mol": 3.54}
{"conformer": "3", "shape": "C1-N2-C4-C5 -72°; C6-C7-N8-C9 171°; C7-C11-N12-H33 41°; N2 on C4 equatorial; N8 on C7 equatorial; N12 on C11 axial", "energy_above_the_lowest_kj_per_mol": 4.65}
{"conformer": "4", "shape": "C1-N2-C4-C5 -55°; C6-C7-N8-C9 55°; C7-C11-N12-H33 -80°; N2 on C4 equatorial; N8 on C7 equatorial; N12 on C11 axial", "energy_above_the_lowest_kj_per_mol": 5.48}
{"conformer": "5", "shape": "C1-N2-C4-C5 -52°; C6-C7-N8-C9 -31°; C7-C11-N12-H33 71°; N2 on C4 equatorial; N8 on C7 equatorial; N12 on C11 axial", "energy_above_the_lowest_kj_per_mol": 9.63}